**Conformers (calculated, gas phase, atoms numbered as in the SMILES, hydrogens last, from a machine-learned potential, ±0.004 eV)**

C#CC/C=C/C=C\C=C\[Si](C)(C)C

conformer	shape	ΔE (eV)
1	C2-C3-C4-C5 121°; C4-C5-C6-C7 179°; C6-C7-C8-C9 -180°; C8-C9-Si10-C11 1°	0.000
2	C2-C3-C4-C5 0°; C4-C5-C6-C7 -180°; C6-C7-C8-C9 -180°; C8-C9-Si10-C11 -180°	0.014
3	C2-C3-C4-C5 0°; C4-C5-C6-C7 42°; C6-C7-C8-C9 -174°; C8-C9-Si10-C11 -2°	0.105
4	C2-C3-C4-C5 0°; C4-C5-C6-C7 42°; C6-C7-C8-C9 -173°; C8-C9-Si10-C11 1°	0.106
5	C2-C3-C4-C5 123°; C4-C5-C6-C7 -175°; C6-C7-C8-C9 42°; C8-C9-Si10-C11 121°	0.136

C#CC/C=C/C=C/C=C\c1ccc(C#N)cc1

conformer	shape	ΔE (eV)
1	C2-C3-C4-C5 -1°; C4-C5-C6-C7 180°; C6-C7-C8-C9 -176°; C8-C9-C10-C11 39°	0.000
2	C2-C3-C4-C5 -125°; C4-C5-C6-C7 179°; C6-C7-C8-C9 -177°; C8-C9-C10-C11 41°	0.032
3	C2-C3-C4-C5 123°; C4-C5-C6-C7 179°; C6-C7-C8-C9 -178°; C8-C9-C10-C11 40°	0.033
4	C2-C3-C4-C5 0°; C4-C5-C6-C7 178°; C6-C7-C8-C9 38°; C8-C9-C10-C11 42°	0.162

C#CC/C=C/C=C/C=C\c1ccncc1

conformer	shape	ΔE (eV)
1	C2-C3-C4-C5 -1°; C4-C5-C6-C7 179°; C6-C7-C8-C9 176°; C8-C9-C10-C11 -39°	0.000
2	C2-C3-C4-C5 -126°; C4-C5-C6-C7 179°; C6-C7-C8-C9 -178°; C8-C9-C10-C11 -142°	0.029
3	C2-C3-C4-C5 -122°; C4-C5-C6-C7 -179°; C6-C7-C8-C9 178°; C8-C9-C10-C11 -41°	0.030
4	C2-C3-C4-C5 0°; C4-C5-C6-C7 27°; C6-C7-C8-C9 -176°; C8-C9-C10-C11 41°	0.132
5	C2-C3-C4-C5 -1°; C4-C5-C6-C7 -178°; C6-C7-C8-C9 -37°; C8-C9-C10-C11 140°	0.166

C#CC/C=C/C=C\C=C/c1ccncc1

conformer	shape	ΔE (eV)
1	C2-C3-C4-C5 1°; C4-C5-C6-C7 -179°; C6-C7-C8-C9 -173°; C8-C9-C10-C11 -143°	0.000
2	C2-C3-C4-C5 -124°; C4-C5-C6-C7 179°; C6-C7-C8-C9 173°; C8-C9-C10-C11 -38°	0.037
3	C2-C3-C4-C5 124°; C4-C5-C6-C7 179°; C6-C7-C8-C9 174°; C8-C9-C10-C11 144°	0.037
4	C2-C3-C4-C5 -6°; C4-C5-C6-C7 168°; C6-C7-C8-C9 -49°; C8-C9-C10-C11 140°	0.099

C#CC/C=C/C=C\C=C\c1ccncc1

conformer	shape	ΔE (eV)
1	C2-C3-C4-C5 0°; C4-C5-C6-C7 180°; C6-C7-C8-C9 180°; C8-C9-C10-C11 4°	0.000
2	C2-C3-C4-C5 123°; C4-C5-C6-C7 179°; C6-C7-C8-C9 180°; C8-C9-C10-C11 -179°	0.042
3	C2-C3-C4-C5 124°; C4-C5-C6-C7 -179°; C6-C7-C8-C9 178°; C8-C9-C10-C11 172°	0.042
4	C2-C3-C4-C5 117°; C4-C5-C6-C7 43°; C6-C7-C8-C9 -173°; C8-C9-C10-C11 -4°	0.135
5	C2-C3-C4-C5 0°; C4-C5-C6-C7 42°; C6-C7-C8-C9 -175°; C8-C9-C10-C11 -179°	0.139

C(/C=C\C1CC1)=C/C=C/C1CC1

conformer	shape	ΔE (eV)
1	C7-C1-C2-C3 178°; C2-C3-C4-C5 128°; C1-C7-C8-C9 180°; C8-C9-C10-C11 -20°	0.000
2	C7-C1-C2-C3 179°; C2-C3-C4-C5 147°; C1-C7-C8-C9 179°; C8-C9-C10-C11 -34°	0.016
3	C7-C1-C2-C3 178°; C2-C3-C4-C5 37°; C1-C7-C8-C9 -179°; C8-C9-C10-C11 19°	0.061
4	C7-C1-C2-C3 -172°; C2-C3-C4-C5 -69°; C1-C7-C8-C9 40°; C8-C9-C10-C11 -144°	0.080
5	C7-C1-C2-C3 49°; C2-C3-C4-C5 113°; C1-C7-C8-C9 -173°; C8-C9-C10-C11 -81°	0.091